Computed vibrations (gas phase, harmonic)

**C=C[C@]12CCC[C@H]1OCNC2, C9H15NO**

Frequencies (harmonic, cm-1): 74, 114, 142, 207, 246, 310, 314, 345, 397, 417, 454, 533, 580, 661, 672, 728, 744, 802, 828, 874, 898, 906, 932, 938, 990, 995, 1020, 1029, 1056, 1059, 1088, 1101, 1137, 1153, 1177, 1219, 1240, 1251, 1266, 1295, 1308, 1322, 1331, 1345, 1356, 1357, 1384, 1398, 1413, 1453, 1480, 1485, 1497, 1501, 1508, 1518, 1687, 2989, 3002, 3023, 3061, 3066, 3075, 3088, 3099, 3113, 3122, 3129, 3133, 3154, 3239, 3532
Zero-point energy: 6.345 eV
Entropy at 298.15 K (vibrations below 60 cm^-1 counted as 60): 400.4 J/(mol K)
Rotational constants (GHz): 1.719, 1.087, 0.851

**C=C[C@]12CCC[C@@H]1OCNC2, C9H15NO**

Frequencies (harmonic, cm-1): 25, 128, 159, 206, 241, 309, 340, 353, 388, 448, 477, 534, 558, 629, 670, 713, 730, 788, 802, 855, 903, 936, 938, 966, 973, 1008, 1019, 1022, 1043, 1062, 1098, 1120, 1155, 1173, 1176, 1206, 1229, 1260, 1262, 1278, 1306, 1328, 1330, 1341, 1352, 1362, 1382, 1405, 1429, 1455, 1487, 1493, 1502, 1505, 1509, 1522, 1683, 2932, 3010, 3022, 3044, 3066, 3074, 3097, 3105, 3115, 3128, 3141, 3146, 3156, 3234, 3542
Zero-point energy: 6.347 eV
Entropy at 298.15 K (vibrations below 60 cm^-1 counted as 60): 399.8 J/(mol K)
Rotational constants (GHz): 1.630, 1.098, 0.884

**NCc1ccsc1OC(F)(F)F, C6H6F3NOS**

Frequencies (harmonic, cm-1): 34, 53, 90, 106, 137, 221, 246, 278, 323, 387, 413, 476, 491, 531, 578, 629, 649, 677, 696, 750, 785, 846, 865, 906, 914, 949, 1004, 1078, 1114, 1177, 1216, 1223, 1249, 1268, 1306, 1320, 1416, 1438, 1485, 1521, 1626, 1660, 3027, 3074, 3226, 3256, 3498, 3586
Zero-point energy: 3.335 eV
Entropy at 298.15 K (vibrations below 60 cm^-1 counted as 60): 442.2 J/(mol K)
Rotational constants (GHz): 1.106, 0.735, 0.498

**NCc1cc(C(F)(F)F)[nH]n1, C5H6F3N3**

Frequencies (harmonic, cm-1): 11, 53, 96, 133, 196, 254, 294, 359, 400, 428, 470, 526, 573, 588, 669, 716, 719, 764, 844, 862, 993, 998, 1003, 1074, 1114, 1173, 1184, 1194, 1219, 1235, 1300, 1353, 1410, 1456, 1500, 1514, 1526, 1624, 1662, 3023, 3073, 3285, 3507, 3596, 3677
Zero-point energy: 3.326 eV
Entropy at 298.15 K (vibrations below 60 cm^-1 counted as 60): 417.5 J/(mol K)
Rotational constants (GHz): 2.508, 0.601, 0.538

**COC(=O)C(=N)C[N+](=O)[O-], C4H6N2O4**

Frequencies (harmonic, cm-1): 39, 65, 83, 125, 145, 184, 205, 326, 379, 396, 458, 515, 580, 672, 691, 801, 856, 936, 976, 1019, 1033, 1111, 1187, 1221, 1244, 1278, 1340, 1404, 1424, 1465, 1482, 1498, 1506, 1621, 1709, 1805, 3073, 3110, 3160, 3178, 3194, 3421
Zero-point energy: 3.156 eV
Entropy at 298.15 K (vibrations below 60 cm^-1 counted as 60): 418.8 J/(mol K)
Rotational constants (GHz): 1.871, 1.139, 0.827